Reaction enthalpies from bond strengths, calculated (isolated molecules, 298.15 K, bond dissociation enthalpies in kJ/mol, from a machine-learned potential, ±2 kJ/mol):

CN(C)c1csc(N(C)C)n1 + hydrogen chloride, Cl → CN(C)c1nc(Cl)cs1 + dimethylamine, CNC: ΔH 48.5 kJ/mol
  broken: C-N in CN(C)c1csc(N(C)C)n1 416.4, Cl-H in hydrogen chloride, Cl 431.1
  formed: C-Cl in CN(C)c1nc(Cl)cs1 406.4, N-H in dimethylamine, CNC 392.6

CN(C)c1csc(N)n1 + hydrogen fluoride, F → Nc1nc(F)cs1 + dimethylamine, CNC: ΔH 62.5 kJ/mol
  broken: C-N in CN(C)c1csc(N)n1 417.6, F-H in hydrogen fluoride, F 570.3
  formed: C-F in Nc1nc(F)cs1 532.8, N-H in dimethylamine, CNC 392.6